# Conformers, calculated (isolated molecules, atoms numbered as in the SMILES, hydrogens last, machine-learned potential, ±0.1 kcal/mol)

## CC[C@H]1C[C@H](COc2ccccc2)[C@H]2CC[C@@H]2[C@@H]1C(N)=O

{"conformer": "1", "shape": "C1-C2-C3-C4 62°; C4-C5-C6-O7 67°; C5-C6-O7-C8 180°; C6-O7-C8-C9 1°; C17-C18-C19-N20 89°; C2 on C3 axial; C6 on C5 equatorial; C15 on C14 equatorial; C16 on C17 equatorial; C19 on C18 axial", "relative_energy_kcal_per_mol": 0.00}
{"conformer": "2", "shape": "C1-C2-C3-C4 176°; C4-C5-C6-O7 67°; C5-C6-O7-C8 -178°; C6-O7-C8-C9 180°; C17-C18-C19-N20 96°", "relative_energy_kcal_per_mol": 0.02}
{"conformer": "3", "shape": "C1-C2-C3-C4 176°; C4-C5-C6-O7 -177°; C5-C6-O7-C8 179°; C6-O7-C8-C9 180°; C17-C18-C19-N20 94°", "relative_energy_kcal_per_mol": 0.29}
{"conformer": "4", "shape": "C1-C2-C3-C4 70°; C4-C5-C6-O7 -57°; C5-C6-O7-C8 179°; C6-O7-C8-C9 -179°; C17-C18-C19-N20 98°", "relative_energy_kcal_per_mol": 0.78}
{"conformer": "5", "shape": "C1-C2-C3-C4 176°; C4-C5-C6-O7 64°; C5-C6-O7-C8 75°; C6-O7-C8-C9 -172°; C17-C18-C19-N20 95°", "relative_energy_kcal_per_mol": 0.82}

## CC[C@H]1C[C@H](COc2ccccc2)[C@@H]2CC[C@H]2[C@H]1C(N)=O

{"conformer": "1", "shape": "C1-C2-C3-C4 66°; C4-C5-C6-O7 172°; C5-C6-O7-C8 178°; C6-O7-C8-C9 3°; C17-C18-C19-N20 -98°; C2 on C3 equatorial; C6 on C5 axial; C15 on C14 equatorial; C16 on C17 equatorial; C19 on C18 axial", "relative_energy_kcal_per_mol": 0.00}
{"conformer": "2", "shape": "C1-C2-C3-C4 65°; C4-C5-C6-O7 61°; C5-C6-O7-C8 -177°; C6-O7-C8-C9 176°; C17-C18-C19-N20 -105°; C2 on C3 equatorial; C6 on C5 axial; C15 on C14 equatorial; C16 on C17 equatorial; C19 on C18 axial", "relative_energy_kcal_per_mol": 0.12}
{"conformer": "3", "shape": "C1-C2-C3-C4 65°; C4-C5-C6-O7 64°; C5-C6-O7-C8 -179°; C6-O7-C8-C9 0°; C17-C18-C19-N20 -104°; C2 on C3 equatorial; C6 on C5 axial; C15 on C14 equatorial; C16 on C17 equatorial; C19 on C18 axial", "relative_energy_kcal_per_mol": 0.13}
{"conformer": "4", "shape": "C1-C2-C3-C4 64°; C4-C5-C6-O7 -57°; C5-C6-O7-C8 -180°; C6-O7-C8-C9 1°; C17-C18-C19-N20 -103°; C2 on C3 equatorial; C6 on C5 axial; C15 on C14 equatorial; C16 on C17 equatorial; C19 on C18 axial", "relative_energy_kcal_per_mol": 0.62}
{"conformer": "5", "shape": "C1-C2-C3-C4 176°; C4-C5-C6-O7 63°; C5-C6-O7-C8 80°; C6-O7-C8-C9 2°; C17-C18-C19-N20 -101°; C2 on C3 equatorial; C6 on C5 axial; C15 on C14 equatorial; C16 on C17 equatorial; C19 on C18 axial", "relative_energy_kcal_per_mol": 0.80}